## Computed conformers (isolated molecules, atoms numbered as in the SMILES, hydrogens last, machine-learned potential, ±0.1 kcal/mol)

### C#CC/C=C/C=N\c1ccc(F)cc1

conformer: shape | energy above the lowest (kcal/mol)
- 1: C2-C3-C4-C5 0°; C4-C5-C6-N7 -177°; C6-N7-C8-C9 61° | 0.00
- 2: C2-C3-C4-C5 0°; C4-C5-C6-N7 180°; C6-N7-C8-C9 92° | 0.23
- 3: C2-C3-C4-C5 -126°; C4-C5-C6-N7 -179°; C6-N7-C8-C9 -119° | 0.89

### C#CC/C=C\C=N/c1ccc(F)cc1

- 1: C2-C3-C4-C5 121°; C4-C5-C6-N7 173°; C6-N7-C8-C9 122° | 0.00
- 2: C2-C3-C4-C5 -121°; C4-C5-C6-N7 172°; C6-N7-C8-C9 124° | 0.07
- 3: C2-C3-C4-C5 -128°; C4-C5-C6-N7 -177°; C6-N7-C8-C9 107° | 0.22
- 4: C2-C3-C4-C5 126°; C4-C5-C6-N7 180°; C6-N7-C8-C9 -87° | 0.27

### C#CC/C=C\C=N\c1ccc(F)cc1

- 1: C2-C3-C4-C5 -123°; C4-C5-C6-N7 -180°; C6-N7-C8-C9 40° | 0.00
- 2: C2-C3-C4-C5 -127°; C4-C5-C6-N7 -177°; C6-N7-C8-C9 -140° | 0.02
- 3: C2-C3-C4-C5 -118°; C4-C5-C6-N7 -180°; C6-N7-C8-C9 -41° | 0.11
- 4: C2-C3-C4-C5 -175°; C4-C5-C6-N7 -4°; C6-N7-C8-C9 142° | 1.12

### C1C[C@@H]2NCc3[nH]nnc3[C@H]2N1

conformer: shape; energy above the lowest (kcal/mol)
- 1: differs in other angles; 0.00
- 2: differs in other angles; 0.80